Isomers of C11H15F2N5O2 (calculated, gas phase, 298.15 K, ±1.3 kJ/mol):

isomer,ΔH relative to the lowest isomer listed (kJ/mol)
CNCC(=O)N[C@]1(C(F)F)CC[C@H]1C(=O)c1cn[nH]n1,3
CNCC(=O)N[C@]1(C(F)F)CC[C@@H]1C(=O)c1cn[nH]n1,0